Geometry, computed (gas phase, Å, at the energy minimum)

32
C8H17BN2O3S
H 3.50 1.42 0.16
H 0.12 2.41 -1.00
B -0.50 -0.52 -1.88
N -0.74 0.24 1.38
C 1.51 1.16 1.01
C 0.18 0.74 0.38
C -0.80 -2.25 1.18
C 0.61 -0.29 -0.74
H -1.66 0.23 0.95
C 2.46 1.57 -0.10
C 0.35 -2.57 0.23
H 1.06 -3.23 0.72
H -1.71 -2.07 0.62
H 1.35 1.97 1.72
H 0.51 -1.06 2.43
H -2.53 2.30 -0.30
C -0.51 -1.03 2.05
H 2.32 2.61 -0.39
H -1.17 -1.05 2.92
H 0.25 0.84 -3.02
O 1.16 -1.45 -0.11
H -1.91 1.78 -1.71
H -0.02 -3.07 -0.67
N -1.85 1.68 -0.71
H -0.97 -3.13 1.81
O -0.52 0.27 -3.00
H 1.93 0.31 1.55
O -1.43 -1.50 -1.78
H -0.56 2.71 0.59
S 2.05 0.51 -1.53
C -0.50 1.98 -0.22
H -2.02 -1.49 -2.53

Structure: NC[C@]12CCS[C@@]1(B(O)O)OCCCN2

22
C6H12N2O2
H -0.60 0.74 2.38
C -1.19 0.54 0.31
H -1.22 -2.75 2.47
C 0.91 0.77 -2.07
H 2.03 0.12 -0.49
C -1.04 0.00 1.72
H -0.99 1.80 -1.95
H -2.01 -0.31 2.08
H -1.44 -2.55 0.74
C -0.69 -2.54 1.54
H 0.49 1.61 0.59
O -2.04 0.10 -0.45
H 1.14 1.11 -3.09
N -0.27 1.47 -0.04
H 0.42 2.78 -1.48
H 0.39 -0.19 -2.16
N 2.15 0.70 -1.30
H 2.88 0.27 -1.85
C -0.03 1.79 -1.44
C -0.08 -1.18 1.61
O 1.11 -0.98 1.50
H 0.07 -3.29 1.36

Structure: CC(=O)CC(=O)NCCN

35
C12H21NO
H -1.29 -1.17 -3.79
H 1.72 -0.97 -1.08
C 0.07 1.89 3.01
H -1.09 0.56 0.96
C 0.45 -2.25 -2.20
H -0.76 -1.86 0.18
H -2.07 -0.54 -0.91
H 0.84 -1.91 -3.17
C 0.03 1.32 -0.72
H 1.91 0.53 0.81
C -0.11 0.08 -1.60
H 2.16 1.35 2.93
C 0.65 -1.18 -1.14
O -0.93 -2.58 -2.34
C 1.01 0.31 1.40
C 1.19 0.87 2.83
C -1.57 -0.29 -1.85
H 0.31 0.34 -2.58
H 0.08 -1.46 2.17
H 0.62 3.05 1.28
C -0.19 2.39 1.60
C -0.15 1.10 0.77
N 0.24 -1.75 0.14
H -1.13 2.94 1.49
H 1.03 1.76 -0.87
H 1.72 -1.70 1.61
C -1.67 -1.46 -2.81
H 1.16 0.07 3.58
H -2.69 -1.81 -2.92
C 0.78 -1.20 1.37
H -2.11 0.57 -2.27
H -0.83 1.40 3.39
H 0.95 -3.17 -1.91
H -0.68 2.07 -1.07
H 0.33 2.69 3.71

Structure: C1C[C@H]2CN[C@H]3COCC[C@H]3C[C@@H]2C1

35
C12H21NO
H 2.07 -1.15 -0.03
H 0.64 1.51 -0.01
H 3.40 0.69 0.95
H 2.09 -0.84 -2.47
H -0.00 -1.58 -1.68
H -2.73 -0.87 -1.98
C -0.40 -0.19 1.97
C -2.50 -0.99 -0.92
C 3.26 0.75 -1.63
C 0.01 -1.15 -0.67
H -2.38 -2.06 -0.73
H 3.63 1.15 -2.57
H 2.67 2.30 1.16
C 1.37 -0.44 -0.47
C -2.84 -0.34 1.33
H -3.35 0.27 2.08
C -1.21 -0.26 -0.51
O 3.14 1.85 -0.75
H -1.53 1.32 0.96
C 1.31 0.77 0.45
C 2.69 1.41 0.52
H -3.89 0.56 -0.33
H 0.93 1.30 2.36
H -0.75 0.04 2.97
C -3.58 -0.44 0.00
H -2.72 -1.34 1.75
H 4.01 0.05 -1.24
C 1.94 0.02 -1.81
H 1.23 0.69 -2.31
H -0.08 -1.99 0.01
H -4.47 -1.06 0.05
H -0.28 -1.27 1.93
H -1.09 0.62 -1.15
N 0.91 0.44 1.81
C -1.47 0.23 0.96

Structure: C1C[C@H]2CN[C@H]3COCC[C@@H]3C[C@H]2C1

16
C8H5ClN2
N -2.04 1.54 1.17
C -0.28 -0.45 0.36
H 2.36 -1.69 -1.39
H 0.81 2.32 -1.34
C -2.14 0.27 1.64
C -0.22 0.89 -0.09
H 0.62 -2.41 0.21
C 1.63 -0.99 -1.01
C 0.67 -1.39 -0.13
Cl 2.92 0.81 -2.56
C 1.68 0.36 -1.45
C 0.78 1.29 -1.01
C -1.30 -0.75 1.27
H -1.42 -1.75 1.67
H -2.95 0.12 2.34
N -1.10 1.84 0.32

Structure: Clc1ccc2ccnnc2c1

34
C12H18F2OS
H -1.73 2.21 0.22
H -2.06 -2.41 0.46
H -2.37 0.19 1.32
H 2.07 2.30 -2.17
H 3.89 -0.56 -1.05
H -1.35 -2.35 2.64
H 1.16 1.65 1.03
H -0.95 -0.08 3.22
H 2.91 -1.62 -2.11
C 2.89 -0.74 -1.47
H -3.10 -0.77 -0.64
H 0.28 -0.74 -1.81
C -0.53 -0.36 2.25
C 0.33 -0.29 -0.82
H 0.34 -2.37 2.18
F -2.25 0.68 -1.70
C 0.60 1.22 -0.98
C 2.03 1.44 -1.51
C -2.14 -0.54 -1.11
C -1.30 0.29 1.10
C -1.00 -0.62 -0.11
C -0.62 -1.88 1.99
C 0.40 1.98 0.32
H -1.08 2.29 1.85
H 2.72 1.61 -0.68
S 1.80 -1.04 -0.03
H -0.41 -2.72 -0.04
C -0.99 1.77 0.90
H -0.10 1.59 -1.73
F -1.95 -1.44 -2.12
O 2.47 0.32 -2.28
C -1.04 -2.03 0.51
H 0.58 3.05 0.14
H 0.51 -0.04 2.24

Structure: FC(F)[C@]12CCC[C@H]1CC[C@H]1COCS[C@H]12